Computed proton affinities of CC(C)(C)COC(=O)c1cccc(Br)c1 (isolated molecules, 298.15 K, machine-learned potential, ±3 kJ/mol)

ion formed	atom	proton affinity (kJ/mol)
CC(C)(C)COC(=[OH+])c1cccc(Br)c1	O	848.9
CC(C)(C)C[OH+]C(=O)c1cccc(Br)c1	O	767.7